Conformers of O=[N+]([O-])[C@H]1OC[C@@](F)(Cl)[C@@H]1Cc1cn[nH]c1 (computed, isolated molecules, atoms numbered as in the SMILES, hydrogens last, ±0.1 kcal/mol)

conformer: shape | energy above the lowest (kcal/mol)
1: O1-N2-C4-O5 -52°; C7-C10-C11-C12 177°; C10-C11-C12-C13 -77° | 0.00
2: O1-N2-C4-O5 173°; C7-C10-C11-C12 -174°; C10-C11-C12-C13 123° | 1.56
3: O1-N2-C4-O5 173°; C7-C10-C11-C12 -177°; C10-C11-C12-C13 -66° | 1.78
4: O1-N2-C4-O5 169°; C7-C10-C11-C12 -65°; C10-C11-C12-C13 84° | 2.31
5: O1-N2-C4-O5 -14°; C7-C10-C11-C12 -68°; C10-C11-C12-C13 -95° | 2.34